Reaction enthalpies from bond strengths, computed (isolated molecules, 298.15 K, bond dissociation enthalpies in kcal/mol, machine-learned potential, ±0.5 kcal/mol):

Nc1cccnc1C(=O)O + CCl -> CNc1cccnc1C(=O)O + Cl; broken N-H in Nc1cccnc1C(=O)O 97.5, C-Cl in CCl 83.6; formed N-C in CNc1cccnc1C(=O)O 79.7, H-Cl in Cl 103.0; ΔH 181.1 - 182.7 = -1.6 kcal/mol